Reaction enthalpies from bond strengths (computed, isolated molecules, 298.15 K, bond dissociation enthalpies in kJ/mol, from a machine-learned potential, ±2 kJ/mol)

COCC(C)OC(C)=O + ammonia, N → COCC(C)N + acetic acid, CC(=O)O; broken C-O in COCC(C)OC(C)=O 377, N-H in ammonia, N 449; formed C-N in COCC(C)N 368, O-H in acetic acid, CC(=O)O 457; ΔH 826 - 825 = 1 kJ/mol

CC(C)(C)c1ccccc1C(=O)O + hydrogen sulfide, S → O=C(O)c1ccccc1S + isobutane, CC(C)C; broken C-C in CC(C)(C)c1ccccc1C(=O)O 384, S-H in hydrogen sulfide, S 380; formed C-S in O=C(O)c1ccccc1S 368, C-H in isobutane, CC(C)C 405; ΔH 764 - 773 = -9 kJ/mol

O=CC1CCC(=O)C(S)C1 + chloromethane, CCl → acetaldehyde, CC=O + O=C1CCC(Cl)CC1S; broken C-C in O=CC1CCC(=O)C(S)C1 344, C-Cl in chloromethane, CCl 350; formed C-C in acetaldehyde, CC=O 353, C-Cl in O=C1CCC(Cl)CC1S 357; ΔH 694 - 710 = -16 kJ/mol

C(=Cc1ccco1)=Cc1cccs1 + methane, C → CC=C=Cc1cccs1 + furan, c1ccoc1; broken C-C in C(=Cc1ccco1)=Cc1cccs1 402, C-H in methane, C 438; formed C-C in CC=C=Cc1cccs1 302, C-H in furan, c1ccoc1 502; ΔH 840 - 804 = 36 kJ/mol